Distorted molecules, calculated positions (Å) and forces (eV/Å, ±0.009). Atoms in the order of the SMILES, hydrogens last

COC(=O)CON=O

Energy above the relaxed shape: 2.42 eV

{"atoms": ["C", "O", "C", "O", "C", "O", "N", "O", "H", "H", "H", "H", "H"],
 "positions": [[0.44, -2.29, 0.85], [-0.21, -1.3, -0.21], [0.0, -0.05, 0.03], [0.36, 0.42, 1.32], [-0.66, 0.78, -0.96], [-0.85, 2.12, -0.51], [0.53, 2.82, -0.42], [0.25, 3.87, 0.16], [1.41, -1.93, 1.03], [0.32, -3.22, 0.27], [-0.28, -2.26, 1.74], [-1.7, 0.5, -1.31], [0.14, 0.83, -1.84]],
 "forces": [[-3.63, 0.89, -1.0], [1.87, -2.32, 1.17], [-0.45, 1.88, 9.05], [-1.11, -2.51, -7.47], [1.19, 2.34, -3.02], [1.58, 0.01, -0.15], [-3.85, 3.77, 2.76], [2.2, -3.75, -2.38], [0.76, 0.09, 0.3], [0.45, 0.3, 0.52], [1.41, 0.03, -1.3], [1.53, -0.42, 0.4], [-1.97, -0.3, 1.12]]}

N#Cc1ccc(COC(=O)OCF)cc1

Energy above the relaxed shape: 2.39 eV

{"atoms": ["N", "C", "C", "C", "C", "C", "C", "O", "C", "O", "O", "C", "F", "C", "C", "H", "H", "H", "H", "H", "H", "H", "H"],
 "positions": [[-4.1, 2.2, -3.04], [-3.1, 1.82, -2.59], [-1.86, 1.34, -2.04], [-1.61, -0.03, -1.97], [-0.41, -0.48, -1.44], [0.54, 0.43, -0.97], [1.83, -0.06, -0.37], [1.78, -0.01, 1.07], [1.18, -1.05, 1.64], [0.73, -2.01, 1.08], [1.17, -0.82, 2.97], [0.73, -2.01, 3.45], [1.63, -2.8, 3.95], [0.27, 1.79, -1.03], [-0.92, 2.26, -1.56], [-2.35, -0.72, -2.34], [-0.21, -1.54, -1.37], [2.06, -1.07, -0.69], [2.65, 0.61, -0.63], [0.36, -1.44, 4.68], [-0.17, -2.36, 3.21], [1.01, 2.5, -0.67], [-1.13, 3.32, -1.62]],
 "forces": [[-0.05, 0.02, -0.02], [0.06, -0.02, 0.03], [0.02, -0.02, 0.0], [0.0, 0.03, 0.01], [0.0, 0.01, 0.0], [0.01, -0.02, 0.01], [0.03, 0.07, -0.05], [-0.08, -0.06, -0.18], [0.77, 1.5, -1.44], [0.15, 0.01, -0.08], [0.72, -0.66, -2.65], [-1.45, 4.58, 10.6], [2.24, -2.18, -1.18], [-0.03, 0.0, -0.01], [-0.03, 0.01, -0.01], [-0.01, -0.01, -0.01], [0.0, -0.01, -0.01], [0.0, 0.0, 0.0], [-0.01, -0.01, -0.01], [0.12, -1.42, -2.88], [-2.49, -1.85, -2.13], [0.02, 0.02, 0.01], [0.01, -0.02, 0.01]]}

CO[C@@H]1C[C@@H]1CC(C)=O

Energy above the relaxed shape: 4.44 eV

{"atoms": ["C", "O", "C", "C", "C", "C", "C", "C", "O", "H", "H", "H", "H", "H", "H", "H", "H", "H", "H", "H", "H"],
 "positions": [[-1.74, 0.8, 1.54], [-0.33, 0.52, 2.03], [-0.01, -0.73, 1.69], [1.39, -1.18, 1.82], [0.54, -1.1, 0.41], [0.93, 0.02, -0.7], [-0.05, -0.02, -1.82], [0.11, 1.18, -2.75], [-1.08, -0.73, -1.71], [-2.47, 0.08, 2.11], [-1.78, 0.47, 0.41], [-2.03, 1.7, 1.55], [-0.71, -1.46, 2.14], [1.88, -1.94, 2.04], [2.11, -0.05, 1.73], [0.45, -1.97, 0.04], [0.98, 0.91, -0.05], [2.01, -0.22, -1.15], [-0.72, 0.83, -3.55], [1.11, 1.15, -3.33], [-0.18, 2.05, -2.26]],
 "forces": [[2.22, -9.73, -1.48], [-2.39, 3.39, -0.35], [-1.68, -3.68, 2.14], [-1.34, 12.19, -4.94], [3.65, 6.95, 0.87], [2.26, -3.44, 2.11], [-2.31, 0.9, 2.08], [-1.08, -4.38, -4.23], [2.56, 1.52, -1.27], [1.37, 1.49, -0.99], [0.05, 0.4, 2.14], [-1.34, 6.81, 0.92], [0.12, 0.2, -0.51], [3.42, -6.71, 2.39], [-1.89, -3.7, 0.65], [-1.52, -6.49, -2.65], [-0.09, 0.31, -1.08], [-2.14, 0.71, 1.09], [1.64, 1.56, 1.27], [-1.52, 0.49, 1.33], [0.0, 1.24, 0.52]]}

C#Cc1cc(OC)no1

Energy above the relaxed shape: 0.45 eV

{"atoms": ["C", "C", "C", "C", "C", "O", "C", "N", "O", "H", "H", "H", "H", "H"],
 "positions": [[2.72, 0.64, 2.98], [1.86, 0.48, 2.12], [0.97, 0.32, 1.09], [0.4, -0.83, 0.6], [-0.45, -0.28, -0.48], [-1.18, -1.02, -1.24], [-1.97, -0.28, -2.24], [-0.38, 1.0, -0.55], [0.5, 1.43, 0.39], [3.38, 0.8, 3.78], [0.51, -1.83, 0.91], [-2.66, 0.38, -1.71], [-2.55, -1.05, -2.78], [-1.34, 0.22, -2.87]],
 "forces": [[-2.16, -0.36, -2.0], [3.25, 0.96, 3.16], [-2.39, -1.05, -2.39], [-0.36, 2.89, -0.96], [1.73, -1.17, 2.4], [-1.81, -0.47, -2.12], [-1.85, -2.63, 2.4], [-0.52, 1.05, -0.92], [1.18, -0.68, 1.46], [0.4, 0.04, 0.4], [0.1, -0.61, 0.15], [0.22, 0.11, -0.14], [0.44, 0.38, 0.28], [1.77, 1.56, -1.72]]}